**Conformers, computed (gas phase, atoms numbered as in the SMILES, hydrogens last, machine-learned potential, ±0.1 kcal/mol)**

**O=C[C@@H](CF)c1cccs1**

conformer: shape | ΔE (kcal/mol)
1: O1-C2-C3-C4 -21°; C2-C3-C4-F5 -69°; C2-C3-C6-C7 -48° | 0.00
2: O1-C2-C3-C4 24°; C2-C3-C4-F5 67°; C2-C3-C6-C7 105° | 0.82
3: O1-C2-C3-C4 129°; C2-C3-C4-F5 -59°; C2-C3-C6-C7 108° | 0.90
4: O1-C2-C3-C4 128°; C2-C3-C4-F5 -60°; C2-C3-C6-C7 -69° | 1.14
5: O1-C2-C3-C4 -99°; C2-C3-C4-F5 -58°; C2-C3-C6-C7 -48° | 1.66

**CC(=O)C/C=N/OC(=O)Cc1ccc(F)cc1**

1: C1-C2-C4-C5 -46°; C2-C4-C5-N6 107°; C5-N6-O7-C8 169°; N6-O7-C8-O9 179°; O7-C8-C10-C11 -69° | 0.00
2: C1-C2-C4-C5 -169°; C2-C4-C5-N6 131°; C5-N6-O7-C8 -168°; N6-O7-C8-O9 1°; O7-C8-C10-C11 -81° | 0.18
3: C1-C2-C4-C5 171°; C2-C4-C5-N6 -128°; C5-N6-O7-C8 179°; N6-O7-C8-O9 -4°; O7-C8-C10-C11 -88° | 0.19
4: C1-C2-C4-C5 -171°; C2-C4-C5-N6 127°; C5-N6-O7-C8 -179°; N6-O7-C8-O9 2°; O7-C8-C10-C11 -144° | 0.52
5: C1-C2-C4-C5 170°; C2-C4-C5-N6 -128°; C5-N6-O7-C8 -173°; N6-O7-C8-O9 -178°; O7-C8-C10-C11 74° | 0.55